**Computed enthalpies of homolysis (gas phase, 298.15 K, machine-learned potential, ±2 kJ/mol)**

**C#CC1CCN(C=C)C(=O)C1**

bond  radicals formed                                enthalpy of homolysis (kJ/mol)
C-H   [C]#CC1CCN(C=C)C(=O)C1 + hydrogen atom ([H])   558
C-C   [C]#C + C=CN1CC[CH]CC1=O                       518
C-H   C#CC1CCN([C]=C)C(=O)C1 + hydrogen atom ([H])   469
C-H   [CH]=CN1CCC(C#C)CC1=O + hydrogen atom ([H])    468
C-N   C#CC1CC[N]C(=O)C1 + vinyl radical ([CH]=C)     452
C-H   C#CC1[CH]CN(C=C)C(=O)C1 + hydrogen atom ([H])  420
C-H   C#CC1[CH]C(=O)N(C=C)CC1 + hydrogen atom ([H])  396
C-H   C#CC1C[CH]N(C=C)C(=O)C1 + hydrogen atom ([H])  389
C-H   C#C[C]1CCN(C=C)C(=O)C1 + hydrogen atom ([H])   366

**SC1CCCCS1**

bond  radicals formed                        enthalpy of homolysis (kJ/mol)
C-H   SC1C[CH]CCS1 + hydrogen atom ([H])     415
C-H   SC1[CH]CCCS1 + hydrogen atom ([H])     412
C-H   SC1CC[CH]CS1 + hydrogen atom ([H])     412
C-H   SC1CCC[CH]S1 + hydrogen atom ([H])     390
C-H   S[C]1CCCCS1 + hydrogen atom ([H])      372
S-H   [S]C1CCCCS1 + hydrogen atom ([H])      356
C-S   sulfanyl radical ([SH]) + [CH]1CCCCS1  285